Computed enthalpies of isomers (gas phase, 298.15 K, from a machine-learned potential, ±0.3 kcal/mol)

C9H18ClN

isomer	relative enthalpy (kcal/mol)
CN(/C=C\CCl)CC(C)(C)C	3.4
CN(/C=C/CCl)CC(C)(C)C	0.0

C5H10N2O

isomer	relative enthalpy (kcal/mol)
C[N+](C)([O-])CCC#N	70.1
CN(C)C(=C=O)CN	48.1
C/N=N/CCC(C)=O	39.4
NCCC(=C=O)CN	34.4
CC(=O)CC(=N)CN	15.9
CC(=N)CNC(C)=O	0.0